Conformers, calculated (isolated molecules, atoms numbered as in the SMILES, hydrogens last, from a machine-learned potential, ±0.1 kcal/mol):

CCOc1cccnc1N(C)[C@]1(C(F)(F)F)CCNC1

conformer: shape | energy above the lowest (kcal/mol)
1: C1-C2-O3-C4 66°; C2-O3-C4-C5 -115°; N8-C9-N10-C11 -115°; C9-N10-C12-C13 168°; N10-C12-C13-F14 -167°; hydrogen bond N19-H···N8 2.26 Å | 0.00
2: C1-C2-O3-C4 149°; C2-O3-C4-C5 -128°; N8-C9-N10-C11 -113°; C9-N10-C12-C13 168°; N10-C12-C13-F14 -167°; hydrogen bond N19-H···N8 2.26 Å | 0.03
3: C1-C2-O3-C4 179°; C2-O3-C4-C5 0°; N8-C9-N10-C11 108°; C9-N10-C12-C13 100°; N10-C12-C13-F14 -177° | 0.97
4: C1-C2-O3-C4 -179°; C2-O3-C4-C5 0°; N8-C9-N10-C11 -119°; C9-N10-C12-C13 -86°; N10-C12-C13-F14 -172° | 1.59
5: C1-C2-O3-C4 -177°; C2-O3-C4-C5 -3°; N8-C9-N10-C11 -103°; C9-N10-C12-C13 65°; N10-C12-C13-F14 64° | 2.34

CCOc1ccco1

1: C1-C2-O3-C4 -180°; C2-O3-C4-C5 0° | 0.00
2: C1-C2-O3-C4 -80°; C2-O3-C4-C5 -3° | 1.01
3: C1-C2-O3-C4 -63°; C2-O3-C4-C5 137° | 1.28
4: C1-C2-O3-C4 -180°; C2-O3-C4-C5 180° | 1.51

CCOc1cccs1

1: C1-C2-O3-C4 -180°; C2-O3-C4-C5 0° | 0.00
2: C1-C2-O3-C4 -180°; C2-O3-C4-C5 179° | 0.70
3: C1-C2-O3-C4 -79°; C2-O3-C4-C5 -2° | 1.14
4: C1-C2-O3-C4 -72°; C2-O3-C4-C5 149° | 1.38

CCOc1ccn(CN[C@H]2CCO[C@@H]2OC2CCCC2)c1

1: C1-C2-O3-C4 -180°; C2-O3-C4-C5 0°; C6-N7-C8-N9 -73°; N7-C8-N9-C10 -58°; C8-N9-C10-C11 84° | 0.00
2: C1-C2-O3-C4 -73°; C2-O3-C4-C5 -18°; C6-N7-C8-N9 -106°; N7-C8-N9-C10 59°; C8-N9-C10-C11 163° | 0.89
3: C1-C2-O3-C4 -176°; C2-O3-C4-C5 171°; C6-N7-C8-N9 -69°; N7-C8-N9-C10 -61°; C8-N9-C10-C11 -58° | 0.93
4: C1-C2-O3-C4 -73°; C2-O3-C4-C5 -15°; C6-N7-C8-N9 99°; N7-C8-N9-C10 -51°; C8-N9-C10-C11 176° | 1.32
5: C1-C2-O3-C4 72°; C2-O3-C4-C5 17°; C6-N7-C8-N9 -79°; N7-C8-N9-C10 -54°; C8-N9-C10-C11 177° | 2.05